Isomers, calculated (gas phase, 298.15 K, ±0.01 eV):

C20H30N2O:

isomer                                           relative enthalpy (eV)
CC(=O)c1cnnc(CCC[C@H]2CC[C@H]3CCCC[C@H]3CC2)c1   0.201
CC(=O)c1cnnc(CCC[C@@H]2CC[C@H]3CCCC[C@H]3CC2)c1  0.096
CC(=O)c1cnnc(CCCC2CC[C@@H]3CCCC[C@H]3CC2)c1      0.000

C10H18O4:

isomer                           relative enthalpy (eV)
O=C(OCCO)[C@@H]1CCC[C@@H](CO)C1  0.075
O=C(OCCO)[C@@H]1CCC[C@H](CO)C1   0.000

C6H10FNO2:

isomer                           relative enthalpy (eV)
O=[N+]([O-])[C@@H]1CCCC[C@@H]1F  0.027
O=[N+]([O-])[C@@H]1CCCC[C@H]1F   0.000

C8H10OS2:

isomer                            relative enthalpy (eV)
C[S@@](=O)[C@@H]1C[C@@H]1c1cccs1  0.112
C[S@@](=O)[C@H]1C[C@H]1c1cccs1    0.085
C[S@@](=O)[C@@H]1C[C@H]1c1cccs1   0.021
C[S@@](=O)[C@H]1C[C@@H]1c1cccs1   0.000